Effects of one substituent (calculated, gas phase, 298.15 K, ±0.02 eV)

Bond dissociation enthalpy:

| substituent | molecule | product | bond dissociation enthalpy (eV) |
| --- | --- | --- | --- |
| trimethylsilyl | CN(C)c1ccc([Si](C)(C)C)cc1 | CN(C)c1[c]cc([Si](C)(C)C)cc1 + [H] | 4.804 |
| dimethylamino | CN(C)c1ccc(N(C)C)cc1 | CN(C)c1[c]cc(N(C)C)cc1 + [H] | 4.804 |
| isopropyl | CC(C)c1ccc(N(C)C)cc1 | CC(C)c1c[c]c(N(C)C)cc1 + [H] | 4.808 |
| methyl | Cc1ccc(N(C)C)cc1 | Cc1c[c]c(N(C)C)cc1 + [H] | 4.813 |
| cyclopropyl | CN(C)c1ccc(C2CC2)cc1 | CN(C)c1[c]cc(C2CC2)cc1 + [H] | 4.813 |
| methylthio | CSc1ccc(N(C)C)cc1 | CSc1c[c]c(N(C)C)cc1 + [H] | 4.816 |
| phenoxy | CN(C)c1ccc(Oc2ccccc2)cc1 | CN(C)c1[c]cc(Oc2ccccc2)cc1 + [H] | 4.826 |
| nitro | CN(C)c1ccc([N+](=O)[O-])cc1 | CN(C)c1[c]cc([N+](=O)[O-])cc1 + [H] | 4.858 |

Imine formation with methylamine with CN:

| substituent | molecule | product | reaction enthalpy (eV) |
| --- | --- | --- | --- |
| chloro | O=C(CBr)C(O)Cl | CN=C(CBr)C(O)Cl + O | -0.203 |
| methylthio | CSC(O)C(=O)CBr | CN=C(CBr)C(O)SC + O | -0.153 |
| 2-thienyl | O=C(CBr)C(O)c1cccs1 | CN=C(CBr)C(O)c1cccs1 + O | -0.147 |
| benzyl | O=C(CBr)C(O)Cc1ccccc1 | CN=C(CBr)C(O)Cc1ccccc1 + O | -0.132 |
| H | O=C(CO)CBr | CN=C(CO)CBr + O | -0.127 |
| aminomethyl | NCC(O)C(=O)CBr | CN=C(CBr)C(O)CN + O | -0.079 |

Proton affinity:

| substituent | molecule | product | proton affinity (eV) |
| --- | --- | --- | --- |
| silyl | O=C(O)CC[SiH3] | OC(=[OH+])CC[SiH3] | 8.373 |
| cyclobutyl | O=C(O)CCC1CCC1 | OC(=[OH+])CCC1CCC1 | 8.465 |
| chloromethyl | O=C(O)CCCCl | OC(=[OH+])CCCCl | 8.513 |
| ethynyl | C#CCCC(=O)O | C#CCCC(O)=[OH+] | 8.544 |
| 4-fluorophenyl | O=C(O)CCc1ccc(F)cc1 | OC(=[OH+])CCc1ccc(F)cc1 | 8.591 |
| isopropenyl | C=C(C)CCC(=O)O | C=C(C)CCC(O)=[OH+] | 8.714 |
| 4-methylphenyl | Cc1ccc(CCC(=O)O)cc1 | Cc1ccc(CCC(O)=[OH+])cc1 | 8.794 |
| 4-aminophenyl | Nc1ccc(CCC(=O)O)cc1 | Nc1ccc(CCC(O)=[OH+])cc1 | 8.924 |